**Bonds broken and formed (computed, isolated molecules, 298.15 K, bond dissociation enthalpies in kcal/mol, ±0.5 kcal/mol)**

COc1cnc([N+](=O)[O-])nc1 + Br → CBr + O=[N+]([O-])c1ncc(O)cn1; broken C-O in COc1cnc([N+](=O)[O-])nc1 69.9, Br-H in Br 87.2; formed C-Br in CBr 70.2, O-H in O=[N+]([O-])c1ncc(O)cn1 91.7; ΔH 157.1 - 161.9 = -4.8 kcal/mol

COc1ncc(-c2ccccc2)cn1 + O → Oc1ncc(-c2ccccc2)cn1 + CO; broken C-O in COc1ncc(-c2ccccc2)cn1 107.6, O-H in O 118.6; formed C-O in Oc1ncc(-c2ccccc2)cn1 118.1, O-H in CO 104.7; ΔH 226.2 - 222.8 = 3.4 kcal/mol

COc1ncc(Cl)cn1 + ClCl → Cl + COc1ncc(Cl)c(Cl)n1; broken H-C in COc1ncc(Cl)cn1 107.7, Cl-Cl in ClCl 57.8; formed H-Cl in Cl 103.0, C-Cl in COc1ncc(Cl)c(Cl)n1 91.8; ΔH 165.5 - 194.8 = -29.3 kcal/mol